## Computed conformers (isolated molecules, atoms numbered as in the SMILES, hydrogens last, ±0.1 kcal/mol)

### O=S(=O)(O)Oc1ccc(Br)o1

conformer: shape, energy above the lowest (kcal/mol)
1: O1-S2-O4-H12 40°; O1-S2-O5-C6 -34°; S2-O5-C6-C7 120°, 0.00
2: O1-S2-O4-H12 -168°; O1-S2-O5-C6 -49°; S2-O5-C6-C7 79°, 0.27
3: O1-S2-O4-H12 166°; O1-S2-O5-C6 -78°; S2-O5-C6-C7 73°, 1.44
4: O1-S2-O4-H12 -17°; O1-S2-O5-C6 -106°; S2-O5-C6-C7 -106°, 2.48

### S=CCc1cccs1

1: S1-C2-C3-C4 -121°; C2-C3-C4-C5 -109°, 0.00
2: S1-C2-C3-C4 120°; C2-C3-C4-C5 -83°, 0.16

### NC(=O)[C@H]1C[C@H](C(F)(F)F)CCC1=O

1: H15-N1-C2-O3 -176°; N1-C2-C4-C5 177°; C5-C6-C7-F8 -62°, 0.00
2: H15-N1-C2-O3 -168°; N1-C2-C4-C5 179°; C5-C6-C7-F8 173°; hydrogen bond N1-H···O14 2.18 Å, 0.88
3: H15-N1-C2-O3 3°; N1-C2-C4-C5 -122°; C5-C6-C7-F8 176°; hydrogen bond N1-H···O14 1.91 Å, 2.17
4: H15-N1-C2-O3 -167°; N1-C2-C4-C5 -143°; C5-C6-C7-F8 176°; hydrogen bond N1-H···O14 1.92 Å, 2.20

### NC(=O)[C@H]1C[C@@H](C(F)(F)F)CCC1=O

1: H15-N1-C2-O3 174°; N1-C2-C4-C5 -116°; C5-C6-C7-F8 62°; hydrogen bond N1-H···O14 1.92 Å, 0.00
2: H15-N1-C2-O3 -11°; N1-C2-C4-C5 -176°; C5-C6-C7-F8 -53°; hydrogen bond N1-H···O14 2.01 Å, 1.96

### CC(=O)[C@H](Cl)[C@H](c1cnncn1)c1cccc2n[nH]c(B(O)O)c12

1: C1-C2-C4-Cl5 -78°; C2-C4-C6-C7 -61°; C4-C6-C7-C8 160°; C4-C6-C13-C14 64°; N19-C20-B21-O22 -154°, 0.00
2: C1-C2-C4-Cl5 -89°; C2-C4-C6-C7 -76°; C4-C6-C7-C8 -152°; C4-C6-C13-C14 -111°; N19-C20-B21-O22 -3°, 0.31
3: C1-C2-C4-Cl5 -18°; C2-C4-C6-C7 -172°; C4-C6-C7-C8 -119°; C4-C6-C13-C14 15°; N19-C20-B21-O22 -144°, 1.78
4: C1-C2-C4-Cl5 36°; C2-C4-C6-C7 40°; C4-C6-C7-C8 -86°; C4-C6-C13-C14 18°; N19-C20-B21-O22 -134°, 4.24
5: C1-C2-C4-Cl5 -53°; C2-C4-C6-C7 51°; C4-C6-C7-C8 -103°; C4-C6-C13-C14 14°; N19-C20-B21-O22 -129°, 4.41

### CC(C)(C)[C@H]1CCCc2c(O)cc3c(c21)CC[C@H](C(N)=O)N3

1: C1-C2-C5-C6 43°; C9-C10-O11-H39 3°; C17-C18-C19-N20 -124°; C18-C19-N20-H46 -4°, 0.00
2: C1-C2-C5-C6 43°; C9-C10-O11-H39 3°; C17-C18-C19-N20 -100°; C18-C19-N20-H46 6°, 1.08
3: C1-C2-C5-C6 159°; C9-C10-O11-H39 3°; C17-C18-C19-N20 -100°; C18-C19-N20-H46 5°, 1.08